**Isomers, calculated (gas phase, 298.15 K)**

**C12H15ClO (±1 kJ/mol)**

isomer: relative enthalpy (kJ/mol)
- CC(C)/C=C(/O)Cc1ccc(Cl)cc1: 4.8
- CC(C)/C=C(\O)Cc1ccc(Cl)cc1: 0.0

**C13H17NO2 (±1.1 kJ/mol)**

- O=C(O)[C@@H]1CCC[C@@H](Cc2ccccc2)N1: 10.5
- O=C(O)[C@@H]1CCC[C@H](Cc2ccccc2)N1: 0.0

**C12H18F2N4 (±3 kJ/mol)**

- NC[C@@H](c1ccc(NN)cc1)[C@@]1(C(F)F)CCN1: 88.2
- CC(C)[C@@H]1CC[C@@H](C(F)F)NCc2ncnnc21: 23.3
- FC(F)[C@@H]1CCC[C@@H]1NNCNc1ccccn1: 0.0